**Conformers (calculated, gas phase, atoms numbered as in the SMILES, hydrogens last, ±0.4 kJ/mol)**

**CN1CCCSC[C@H]1S(=O)(=O)[C@H]1C[C@H]2OCNC[C@]21C**

conformer,shape,energy above the lowest (kJ/mol)
1,C7-C8-S9-O10 72°; C8-S9-C12-C13 86°; C13 on C14 axial; C20 on C19 axial; C12 on C19 axial,0.0
2,C7-C8-S9-O10 71°; C8-S9-C12-C13 84°,7.3
3,C7-C8-S9-O10 -170°; C8-S9-C12-C13 94°; C13 on C14 axial; C20 on C19 axial; C12 on C19 axial,14.6
4,C7-C8-S9-O10 -37°; C8-S9-C12-C13 92°; C13 on C14 axial; C20 on C19 axial; C12 on C19 axial,15.8
5,C7-C8-S9-O10 -176°; C8-S9-C12-C13 -160°; C13 on C14 axial; C20 on C19 axial; C12 on C19 axial,17.2

**CN1CCCSC[C@H]1S(=O)(=O)[C@H]1C[C@H]2OCNC[C@@]21C**

conformer,shape,energy above the lowest (kJ/mol)
1,C7-C8-S9-O10 -63°; C8-S9-C12-C13 81°; C13 on C14 equatorial; C20 on C19 axial; C12 on C19 equatorial,0.0
2,C7-C8-S9-O10 57°; C8-S9-C12-C13 89°; C13 on C14 equatorial; C20 on C19 axial; C12 on C19 equatorial,8.3
3,C7-C8-S9-O10 -61°; C8-S9-C12-C13 77°; C13 on C14 equatorial; C20 on C19 axial; C12 on C19 equatorial,13.0
4,C7-C8-S9-O10 38°; C8-S9-C12-C13 -163°; C13 on C14 equatorial; C20 on C19 axial; C12 on C19 equatorial,14.9
5,C7-C8-S9-O10 -180°; C8-S9-C12-C13 180°; C13 on C14 equatorial; C20 on C19 axial; C12 on C19 equatorial,16.0

**CN1CCCSC[C@H]1S(=O)(=O)[C@@H]1C[C@H]2OCNC[C@]21C**

conformer,shape,energy above the lowest (kJ/mol)
1,C7-C8-S9-O10 -61°; C8-S9-C12-C13 177°; C13 on C14 axial; C20 on C19 axial; C12 on C19 axial,0.0
2,C7-C8-S9-O10 -64°; C8-S9-C12-C13 -82°; C13 on C14 axial; C20 on C19 axial; C12 on C19 axial,2.9
3,C7-C8-S9-O10 -169°; C8-S9-C12-C13 -80°; C13 on C14 axial; C20 on C19 axial; C12 on C19 axial,9.2
4,C7-C8-S9-O10 59°; C8-S9-C12-C13 -68°; C13 on C14 axial; C20 on C19 axial; C12 on C19 axial,10.9
5,C7-C8-S9-O10 96°; C8-S9-C12-C13 -92°,16.8

**CN1CCCc2ncc(C(=O)c3nc4c([nH]3)CCCCC4)cc21**

conformer,shape,energy above the lowest (kJ/mol)
1,C8-C9-C10-O11 0°; C9-C10-C12-N13 -1°,0.0
2,C8-C9-C10-O11 3°; C9-C10-C12-N13 0°,0.0
3,C8-C9-C10-O11 -1°; C9-C10-C12-N13 1°,0.1
4,C8-C9-C10-O11 -174°; C9-C10-C12-N13 3°,1.9

**CN1CCNC1**

conformer,shape,energy above the lowest (kJ/mol)
1,differs in other angles,0.0
2,differs in other angles,6.2
3,differs in other angles,7.5

**CN1CCN[C@H]1CS[C@@]12CN[C@@H]1[C@H](C(F)F)C2**

conformer,shape,energy above the lowest (kJ/mol)
1,N5-C6-C7-S8 45°; C6-C7-S8-C9 76°; C7-S8-C9-C10 175°; C12-C13-C14-F15 -172°,0.0
2,N5-C6-C7-S8 47°; C6-C7-S8-C9 68°; C7-S8-C9-C10 54°; C12-C13-C14-F15 -178°,5.8
3,N5-C6-C7-S8 -180°; C6-C7-S8-C9 172°; C7-S8-C9-C10 -165°; C12-C13-C14-F15 70°,13.6
4,N5-C6-C7-S8 -71°; C6-C7-S8-C9 156°; C7-S8-C9-C10 79°; C12-C13-C14-F15 70°,17.0
5,N5-C6-C7-S8 179°; C6-C7-S8-C9 167°; C7-S8-C9-C10 78°; C12-C13-C14-F15 70°,20.2